# Bonds broken and formed, calculated (gas phase, 298.15 K, bond dissociation enthalpies in kcal/mol, ±0.6 kcal/mol)

C[Si](C)(C)c1ccon1 + chlorine (ClCl) -> hydrogen chloride (Cl) + C[Si](C)(C)c1cc(Cl)on1: ΔH -26.2 kcal/mol
  broken: H-C in C[Si](C)(C)c1ccon1 117.9, Cl-Cl in chlorine (ClCl) 57.8
  formed: H-Cl in hydrogen chloride (Cl) 103.0, C-Cl in C[Si](C)(C)c1cc(Cl)on1 98.9

Cc1cc(-c2ccncc2)no1 + chloromethane (CCl) -> CCc1cc(-c2ccncc2)no1 + hydrogen chloride (Cl): ΔH -7.1 kcal/mol
  broken: C-H in Cc1cc(-c2ccncc2)no1 90.2, C-Cl in chloromethane (CCl) 83.6
  formed: C-C in CCc1cc(-c2ccncc2)no1 77.9, H-Cl in hydrogen chloride (Cl) 103.0